# Conformers, calculated (isolated molecules, atoms numbered as in the SMILES, hydrogens last, ±0.1 kcal/mol)

## CP(C)[C@H]1[C@H]2[C@@H](N)CC[C@H]2OC[C@H]1NC(=O)Nc1cc[nH]n1

| conformer | shape | relative energy (kcal/mol) |
| --- | --- | --- |
| 1 | C1-P2-C4-C5 72°; C5-C6-N7-H32 65°; C12-C13-N14-C15 -74°; C13-N14-C15-O16 -9°; N14-C15-N17-C18 179°; P2 on C4 equatorial; C6 on C5 axial; C9 on C10 equatorial; N14 on C13 axial; hydrogen bond N14-H···N7 1.94 Å | 0.00 |
| 2 | C1-P2-C4-C5 165°; C5-C6-N7-H32 162°; C12-C13-N14-C15 -140°; C13-N14-C15-O16 13°; N14-C15-N17-C18 -176°; hydrogen bond N14-H···N7 2.04 Å | 1.31 |
| 3 | C1-P2-C4-C5 176°; C5-C6-N7-H32 178°; C12-C13-N14-C15 -86°; C13-N14-C15-O16 -3°; N14-C15-N17-C18 -178°; P2 on C4 equatorial; C6 on C5 axial; C9 on C10 equatorial; N14 on C13 axial; hydrogen bond N7-H···O11 2.28 Å; hydrogen bond N14-H···N7 1.95 Å | 2.54 |
| 4 | C1-P2-C4-C5 -61°; C5-C6-N7-H32 179°; C12-C13-N14-C15 -72°; C13-N14-C15-O16 -9°; N14-C15-N17-C18 175°; P2 on C4 equatorial; C6 on C5 axial; C9 on C10 equatorial; N14 on C13 axial; hydrogen bond N7-H···O11 2.29 Å; hydrogen bond N14-H···N7 1.93 Å | 3.61 |

## S[C@H]1CCN(C2CC2)C1

| conformer | shape | relative energy (kcal/mol) |
| --- | --- | --- |
| 1 | H10-S1-C2-C3 -64°; C4-N5-C6-C7 88° | 0.00 |
| 2 | H10-S1-C2-C3 -61°; C4-N5-C6-C7 87° | 0.02 |
| 3 | H10-S1-C2-C3 -60°; C4-N5-C6-C7 -86° | 0.29 |
| 4 | H10-S1-C2-C3 72°; C4-N5-C6-C7 -86° | 0.41 |
| 5 | H10-S1-C2-C3 173°; C4-N5-C6-C7 85° | 0.79 |

## NC(=O)[C@H]1C[C@H]1/C=C/c1ccncc1

| conformer | shape | relative energy (kcal/mol) |
| --- | --- | --- |
| 1 | H15-N1-C2-O3 -170°; N1-C2-C4-C5 161°; C5-C6-C7-C8 -148°; C7-C8-C9-C10 -176° | 0.00 |
| 2 | H15-N1-C2-O3 -169°; N1-C2-C4-C5 163°; C5-C6-C7-C8 -148°; C7-C8-C9-C10 -4° | 0.04 |
| 3 | H15-N1-C2-O3 -173°; N1-C2-C4-C5 161°; C5-C6-C7-C8 -146°; C7-C8-C9-C10 13° | 0.05 |
| 4 | H15-N1-C2-O3 -166°; N1-C2-C4-C5 178°; C5-C6-C7-C8 6°; C7-C8-C9-C10 -159° | 2.58 |
| 5 | H15-N1-C2-O3 -6°; N1-C2-C4-C5 25°; C5-C6-C7-C8 -22°; C7-C8-C9-C10 -19° | 4.80 |

## NC(=O)[C@H]1C[C@H]1/C=C\c1ccncc1

| conformer | shape | relative energy (kcal/mol) |
| --- | --- | --- |
| 1 | H15-N1-C2-O3 -173°; N1-C2-C4-C5 162°; C5-C6-C7-C8 -161°; C7-C8-C9-C10 -40° | 0.00 |
| 2 | H15-N1-C2-O3 -159°; N1-C2-C4-C5 160°; C5-C6-C7-C8 130°; C7-C8-C9-C10 -138° | 0.78 |
| 3 | H15-N1-C2-O3 4°; N1-C2-C4-C5 161°; C5-C6-C7-C8 -53°; C7-C8-C9-C10 146° | 2.57 |
| 4 | H15-N1-C2-O3 -8°; N1-C2-C4-C5 11°; C5-C6-C7-C8 -177°; C7-C8-C9-C10 -44° | 2.79 |

## NC(=O)[C@H]1C[C@@H]1/C=C/c1ccncc1

| conformer | shape | relative energy (kcal/mol) |
| --- | --- | --- |
| 1 | H15-N1-C2-O3 -1°; N1-C2-C4-C5 150°; C5-C6-C7-C8 151°; C7-C8-C9-C10 9° | 0.00 |
| 2 | H15-N1-C2-O3 -170°; N1-C2-C4-C5 151°; C5-C6-C7-C8 151°; C7-C8-C9-C10 11° | 0.00 |
| 3 | H15-N1-C2-O3 -1°; N1-C2-C4-C5 149°; C5-C6-C7-C8 19°; C7-C8-C9-C10 -169° | 1.08 |
| 4 | H15-N1-C2-O3 6°; N1-C2-C4-C5 147°; C5-C6-C7-C8 16°; C7-C8-C9-C10 -4° | 1.12 |
| 5 | H15-N1-C2-O3 8°; N1-C2-C4-C5 146°; C5-C6-C7-C8 -96°; C7-C8-C9-C10 -21° | 1.69 |

## NC(=O)[C@H]1C[C@@H]1/C=C\c1ccncc1

| conformer | shape | relative energy (kcal/mol) |
| --- | --- | --- |
| 1 | H15-N1-C2-O3 6°; N1-C2-C4-C5 152°; C5-C6-C7-C8 168°; C7-C8-C9-C10 33° | 0.00 |
| 2 | H15-N1-C2-O3 -8°; N1-C2-C4-C5 146°; C5-C6-C7-C8 -117°; C7-C8-C9-C10 -39° | 0.03 |
| 3 | H15-N1-C2-O3 -8°; N1-C2-C4-C5 143°; C5-C6-C7-C8 -122°; C7-C8-C9-C10 147° | 0.03 |
| 4 | H15-N1-C2-O3 171°; N1-C2-C4-C5 147°; C5-C6-C7-C8 47°; C7-C8-C9-C10 -148° | 1.53 |